## Calculated dissociation curves (gas phase, molecules kept rigid in the shapes that they have in contact, zero with the same shapes far apart, from a machine-learned potential, ±0.1 kcal/mol)

### C#C/C=C/CS and chlorobenzene, Clc1ccccc1, C···Cl

distance (Å): interaction energy (kcal/mol)
3.37: -3.6
3.57: -5.2
3.77: -5.6
3.97: -5.3
4.17: -4.8
4.47: -3.9
4.77: -3.1
5.27: -2.0
5.77: -1.3
6.77: -0.6
7.77: -0.3
9.77: -0.1

### C=CC=S and acetone, CC(C)=O, S···H

2.57: -2.4
2.77: -4.4
2.97: -4.8
3.17: -4.6
3.37: -4.0
3.67: -3.2
3.97: -2.5
4.47: -1.6
4.97: -1.1
5.97: -0.6
6.97: -0.3
8.97: -0.1

### C1C[C@@H]2C[C@@H]2C1 and ethylene oxide, C1CO1, C···C

3.19: -1.3
3.39: -2.9
3.59: -3.2
3.79: -3.0
3.99: -2.6
4.29: -2.0
4.59: -1.4
5.09: -0.8
5.59: -0.5
6.59: -0.2
7.59: -0.1
9.59: 0.0

### C=C(C)CP and methylamine, CN, P···N

2.94: -2.0
3.14: -3.3
3.34: -3.6
3.54: -3.4
3.74: -3.0
4.04: -2.4
4.34: -1.8
4.84: -1.1
5.34: -0.7
6.34: -0.3
7.34: -0.1
9.34: 0.0

### C=C[C@@H](C)CC and ethane, CC, C···C

3.35: -0.7
3.55: -1.7
3.75: -1.9
3.95: -1.8
4.15: -1.6
4.45: -1.2
4.75: -0.9
5.25: -0.5
5.75: -0.3
6.75: -0.1
7.75: -0.1
9.75: 0.0

### CCC(=O)CF and furan, c1ccoc1, O···C

2.79: -2.2
2.99: -4.3
3.19: -4.8
3.39: -4.6
3.59: -4.0
3.89: -3.1
4.19: -2.4
4.69: -1.5
5.19: -0.9
6.19: -0.4
7.19: -0.2
9.19: -0.1